Bonds broken and formed, calculated (isolated molecules, 298.15 K, bond dissociation enthalpies in kcal/mol, ±0.6 kcal/mol)

C(=Cc1nc[nH]n1)c1ccc2scnc2c1 + Cl (hydrogen chloride) → Clc1cc2scnc2cc1C=Cc1nc[nH]n1 + [H][H] (hydrogen); broken C-H in C(=Cc1nc[nH]n1)c1ccc2scnc2c1 112.6, Cl-H in Cl (hydrogen chloride) 103.0; formed C-Cl in Clc1cc2scnc2cc1C=Cc1nc[nH]n1 94.9, H-H in [H][H] (hydrogen) 104.1; ΔH 215.6 - 199.0 = 16.6 kcal/mol